A relaxed molecule: calculated positions (Å); atoms in the order of the SMILES, hydrogens last

{"atoms": ["C", "O", "C", "N", "C", "N", "C", "O", "O", "H", "H", "H", "H", "H", "H"],
 "positions": [[0.696, 1.134, 1.583], [0.91, 0.796, 0.219], [-0.125, 0.023, -0.301], [-0.193, -1.302, 0.271], [-1.236, -1.633, 1.039], [-2.127, -1.874, 1.743], [0.179, -0.115, -1.789], [0.502, -1.149, -2.309], [0.048, 1.047, -2.425], [1.52, 1.776, 1.874], [0.684, 0.242, 2.209], [-0.248, 1.672, 1.699], [-1.089, 0.521, -0.156], [0.202, -2.031, -0.306], [0.278, 0.892, -3.351]]}

SMILES: CO[C@H](NC#N)C(=O)O